Calculated positions (Å) and forces (eV/Å, ±0.009), one bond to hydrogen stretched or pressed. Atoms in the order of the SMILES, hydrogens last

| molecule | bond | relaxed length (Å) | length (Å) | force on H, away from its neighbour (eV/Å) | energy above the relaxed shape (eV) |
| --- | --- | --- | --- | --- | --- |
| O[C@H]1CC[C@@H]([C@@H]2CO2)CC1 | C10–H23 | 1.095 | 1.422 | -4.319 | 0.963 |
| C=C[C@@H]([SiH3])OC(=O)C[C@H]1CO1 | C10–H23 | 1.081 | 0.994 | 3.889 | 0.155 |
| NC(=O)/C=C\C[SiH3] | C4–H10 | 1.082 | 0.952 | 6.661 | 0.382 |
| O=C(CF)OC(=O)CCCl | C8–H13 | 1.091 | 1.200 | -2.644 | 0.160 |
| O=N[C@@H]([SiH3])C[SiH3] | Si4–H10 | 1.473 | 1.620 | -1.987 | 0.163 |
| COc1ccc(/C=C/C=C\S(C)(=O)=O)cc1 | C8–H23 | 1.081 | 1.405 | -4.884 | 1.062 |

**O[C@H]1CC[C@@H]([C@@H]2CO2)CC1**

atom x y z Fx Fy Fz
O1 -1.431 1.819 1.581 -0.010 -0.128 -0.016
C2 -1.392 1.702 0.159 0.043 0.115 -0.399
C3 0.056 1.904 -0.251 0.012 0.039 -0.007
C4 0.945 0.761 0.227 0.001 0.011 -0.009
C5 0.426 -0.585 -0.273 0.047 -0.014 0.013
C6 1.300 -1.704 0.208 0.010 -0.016 0.013
C7 2.403 -2.222 -0.596 -0.010 -0.011 -0.008
O8 1.175 -2.951 -0.482 0.008 0.006 0.001
C9 -1.018 -0.797 0.176 -0.016 0.031 -0.417
C10 -1.911 0.344 -0.299 -0.089 -0.084 -3.310
H11 -2.333 1.670 1.869 -0.038 0.014 0.022
H12 -2.004 2.494 -0.286 -0.002 -0.017 0.009
H13 0.406 2.856 0.149 -0.001 -0.011 0.011
H14 0.097 1.972 -1.341 -0.014 -0.011 0.025
H15 1.970 0.918 -0.116 -0.008 -0.005 0.003
H16 0.966 0.755 1.319 0.005 -0.001 0.003
H17 0.456 -0.595 -1.368 -0.031 0.000 0.004
H18 1.370 -1.813 1.287 0.001 -0.001 0.014
H19 3.255 -2.688 -0.117 -0.009 0.010 -0.001
H20 2.584 -1.791 -1.574 -0.001 -0.003 0.005
H21 -1.043 -0.847 1.268 -0.048 0.064 0.022
H22 -1.385 -1.750 -0.204 0.000 0.003 0.020
H23 -1.970 0.345 -1.720 0.162 0.019 4.316
H24 -2.936 0.205 0.057 -0.012 -0.010 -0.314

**C=C[C@@H]([SiH3])OC(=O)C[C@H]1CO1**

atom x y z Fx Fy Fz
C1 2.377 -1.663 1.923 0.013 0.029 -0.032
C2 1.080 -1.886 2.123 -0.002 -0.009 -0.003
C3 -0.041 -1.154 1.467 -0.008 0.012 -0.009
Si4 -0.999 -0.080 2.706 -0.007 0.006 -0.009
O5 0.493 -0.284 0.442 0.007 -0.001 0.006
C6 -0.261 -0.131 -0.661 -0.045 -0.009 -0.007
O7 -1.328 -0.663 -0.832 0.045 0.014 0.006
C8 0.413 0.795 -1.638 -0.007 -0.012 -0.024
C9 -0.392 0.964 -2.893 0.033 0.051 0.039
C10 -1.306 2.087 -3.056 2.867 0.336 2.397
O11 -0.025 2.083 -3.698 0.081 -0.022 -0.033
H12 3.121 -2.240 2.449 0.011 -0.011 0.019
H13 2.717 -0.910 1.227 -0.003 -0.012 0.010
H14 0.764 -2.645 2.829 -0.007 -0.005 0.011
H15 -0.730 -1.860 0.999 -0.005 0.000 0.000
H16 -1.578 -0.952 3.745 -0.002 -0.004 0.001
H17 -0.054 0.873 3.316 0.004 0.004 0.004
H18 -2.067 0.649 1.997 0.005 -0.007 0.003
H19 0.568 1.762 -1.159 0.002 0.005 0.000
H20 1.404 0.397 -1.865 -0.006 0.000 0.005
H21 -0.596 0.059 -3.452 -0.004 -0.013 -0.006
H22 -1.408 2.804 -2.250 0.054 -0.008 0.048
H23 -2.084 2.003 -3.669 -3.023 -0.341 -2.423

**NC(=O)/C=C\C[SiH3]**

atom x y z Fx Fy Fz
N1 0.374 -2.893 -0.631 0.017 -0.038 0.025
C2 0.099 -1.665 -0.105 -0.045 0.170 0.126
O3 0.187 -1.450 1.094 0.011 -0.054 -0.019
C4 -0.278 -0.645 -1.110 -0.392 1.681 6.219
C5 -0.700 0.593 -0.810 -0.001 -0.006 0.119
C6 -0.845 1.203 0.538 -0.012 0.022 -0.020
Si7 0.759 2.046 1.047 0.008 -0.001 0.022
H8 0.158 -3.112 -1.583 -0.004 -0.011 -0.023
H9 0.542 -3.644 0.013 -0.001 0.013 -0.022
H10 -0.219 -0.896 -2.026 0.410 -1.762 -6.411
H11 -0.935 1.239 -1.650 0.008 -0.009 0.000
H12 -1.635 1.955 0.529 0.004 0.004 0.003
H13 -1.059 0.452 1.295 0.000 -0.009 0.003
H14 0.608 2.635 2.393 0.000 -0.004 -0.015
H15 1.065 3.133 0.091 -0.002 0.000 0.001
H16 1.871 1.081 1.041 -0.001 0.004 -0.005

**O=C(CF)OC(=O)CCCl**

atom x y z Fx Fy Fz
O1 0.613 3.287 -0.107 0.002 0.001 -0.006
C2 0.190 2.227 -0.436 -0.014 -0.002 0.008
C3 -0.106 1.865 -1.876 0.048 -0.025 0.014
F4 -0.988 0.814 -1.964 -0.015 -0.008 0.000
O5 -0.147 1.274 0.511 0.020 -0.001 -0.012
C6 0.323 0.004 0.307 -0.171 0.021 0.016
O7 1.219 -0.237 -0.450 0.046 -0.030 -0.022
C8 -0.403 -0.979 1.174 -2.258 -0.004 -0.668
C9 0.189 -2.363 1.036 -0.098 -0.014 -0.049
Cl10 -0.698 -3.505 2.076 0.006 -0.009 0.007
H11 0.826 1.590 -2.365 -0.012 0.010 0.004
H12 -0.543 2.737 -2.352 -0.013 0.031 -0.012
H13 -1.559 -0.969 0.853 2.550 -0.008 0.700
H14 -0.364 -0.632 2.206 -0.091 0.009 -0.008
H15 0.115 -2.728 0.016 0.008 0.012 0.017
H16 1.230 -2.385 1.342 -0.007 0.019 0.010

**O=N[C@@H]([SiH3])C[SiH3]**

atom x y z Fx Fy Fz
O1 -0.221 2.667 -0.936 -0.020 0.006 -0.013
N2 0.670 2.203 -0.265 0.019 0.003 0.033
C3 0.564 0.742 -0.029 0.013 -0.062 -0.008
Si4 0.200 0.594 1.834 0.172 -1.777 0.467
C5 -0.424 0.018 -0.929 -0.003 0.021 0.004
Si6 -0.274 -1.851 -0.935 0.013 -0.032 0.024
H7 1.594 0.388 -0.150 -0.016 0.006 0.001
H8 1.154 1.412 2.600 -0.006 -0.044 0.003
H9 -1.182 1.053 2.061 0.007 -0.042 0.016
H10 0.343 -0.965 2.251 -0.169 1.915 -0.501
H11 -0.279 0.364 -1.957 0.006 -0.001 -0.001
H12 -1.449 0.297 -0.674 0.000 0.003 0.004
H13 -0.710 -2.430 0.349 -0.011 -0.005 -0.015
H14 -1.108 -2.405 -2.017 -0.003 0.005 -0.013
H15 1.136 -2.229 -1.164 -0.003 0.004 -0.001

**COc1ccc(/C=C/C=C\S(C)(=O)=O)cc1**

atom x y z Fx Fy Fz
C1 2.778 4.157 2.981 -0.014 -0.033 0.014
O2 1.511 3.843 2.434 0.014 0.027 0.017
C3 1.366 2.615 1.879 0.024 0.005 -0.005
C4 2.374 1.660 1.804 0.027 0.000 0.005
C5 2.102 0.432 1.204 0.009 -0.013 0.009
C6 0.848 0.130 0.677 -0.011 0.034 0.010
C7 0.632 -1.173 0.063 -0.284 0.208 -0.013
C8 -0.502 -1.610 -0.519 -3.306 2.448 -0.126
C9 -0.571 -2.931 -1.097 -0.309 0.203 -0.033
C10 -1.592 -3.488 -1.772 -0.003 -0.027 -0.006
S11 -3.121 -2.703 -2.125 0.020 -0.027 -0.048
C12 -2.757 -1.713 -3.544 -0.016 -0.009 0.003
O13 -3.473 -1.805 -1.062 -0.159 -0.008 -0.007
O14 -4.032 -3.733 -2.528 0.004 0.003 0.007
C15 -0.155 1.111 0.769 0.033 0.030 0.021
C16 0.099 2.331 1.357 -0.019 -0.017 -0.002
H17 3.034 3.475 3.795 -0.004 0.014 -0.015
H18 2.695 5.167 3.367 -0.003 0.006 0.003
H19 3.557 4.120 2.218 0.002 0.005 -0.010
H20 3.360 1.852 2.199 -0.026 -0.007 -0.008
H21 2.889 -0.309 1.149 -0.003 0.009 -0.001
H22 1.486 -1.844 0.085 -0.020 -0.046 -0.014
H23 -1.654 -0.807 -0.568 3.965 -2.850 0.140
H24 0.318 -3.542 -0.978 0.037 0.019 0.030
H25 -1.533 -4.490 -2.173 -0.004 0.013 0.003
H26 -2.414 -2.356 -4.349 -0.001 -0.007 -0.003
H27 -2.003 -0.978 -3.275 0.021 0.010 0.011
H28 -3.690 -1.224 -3.816 -0.004 -0.003 0.001
H29 -1.144 0.912 0.382 0.028 0.015 0.016
H30 -0.670 3.087 1.432 0.005 -0.005 0.001